**Conformers of C[C@@H]1[C@@H](OC(N)=O)CC[C@H]1[C@@](C)(c1cnnc(Cl)c1)C(F)F (calculated, isolated molecules, atoms numbered as in the SMILES, hydrogens last, from a machine-learned potential, ±0.1 kcal/mol)**

conformer: shape | relative energy (kcal/mol)
1: C2-C3-O4-C5 -77°; C3-O4-C5-N6 -177°; O4-C5-N6-H28 -17°; C9-C10-C11-C12 -51°; C10-C11-C13-C14 -90° | 0.00
2: C2-C3-O4-C5 -166°; C3-O4-C5-N6 -180°; O4-C5-N6-H28 9°; C9-C10-C11-C12 -50°; C10-C11-C13-C14 -85° | 0.25
3: C2-C3-O4-C5 -165°; C3-O4-C5-N6 -179°; O4-C5-N6-H28 -17°; C9-C10-C11-C12 -53°; C10-C11-C13-C14 84° | 0.43
4: C2-C3-O4-C5 -76°; C3-O4-C5-N6 176°; O4-C5-N6-H28 18°; C9-C10-C11-C12 62°; C10-C11-C13-C14 59° | 0.84
5: C2-C3-O4-C5 -165°; C3-O4-C5-N6 179°; O4-C5-N6-H28 168°; C9-C10-C11-C12 59°; C10-C11-C13-C14 61° | 2.62